Conformers, computed (isolated molecules, atoms numbered as in the SMILES, hydrogens last, ±0.4 kJ/mol):

CP(C)(=O)Cc1ccc(N)cc1

conformer: shape, relative energy (kJ/mol)
1: C1-P2-C5-C6 -55°; P2-C5-C6-C7 -89°; C8-C9-N10-H23 -156°, 0.00
2: C1-P2-C5-C6 55°; P2-C5-C6-C7 -89°; C8-C9-N10-H23 27°, 0.46
3: C1-P2-C5-C6 58°; P2-C5-C6-C7 -116°; C8-C9-N10-H23 -27°, 0.51

CN[C@H]1CCC[C@](F)(S[C@H](O)c2nnsn2)N1

1: C1-N2-C3-C4 173°; C6-C7-S9-C10 179°; C7-S9-C10-O11 66°; S9-C10-O11-H30 -64°; S9-C10-C12-N13 -63°; N2 on C3 axial; F8 on C7 axial; S9 on C7 equatorial; hydrogen bond O11-H···N17 2.09 Å, 0.00
2: C1-N2-C3-C4 180°; C6-C7-S9-C10 -153°; C7-S9-C10-O11 65°; S9-C10-O11-H30 -45°; S9-C10-C12-N13 -85°; hydrogen bond O11-H···N17 1.93 Å; hydrogen bond N17-H···N16 2.15 Å, 9.50
3: C1-N2-C3-C4 67°; C6-C7-S9-C10 -156°; C7-S9-C10-O11 66°; S9-C10-O11-H30 -47°; S9-C10-C12-N13 -87°; hydrogen bond O11-H···N17 1.95 Å; hydrogen bond N17-H···N16 2.20 Å, 14.29
4: C1-N2-C3-C4 -45°; C6-C7-S9-C10 73°; C7-S9-C10-O11 -76°; S9-C10-O11-H30 -67°; S9-C10-C12-N13 -94°, 17.68
5: C1-N2-C3-C4 67°; C6-C7-S9-C10 68°; C7-S9-C10-O11 -78°; S9-C10-O11-H30 -70°; S9-C10-C12-N13 -91°, 18.28

CN[C@H]1CCC[C@](F)(S[C@@H](O)c2nnsn2)N1

1: C1-N2-C3-C4 179°; C6-C7-S9-C10 -68°; C7-S9-C10-O11 85°; S9-C10-O11-H30 68°; S9-C10-C12-N13 90°; N2 on C3 axial; F8 on C7 axial; S9 on C7 equatorial, 0.00
2: C1-N2-C3-C4 160°; C6-C7-S9-C10 -86°; C7-S9-C10-O11 -66°; S9-C10-O11-H30 57°; S9-C10-C12-N13 -104°; hydrogen bond O11-H···N17 1.96 Å, 8.13
3: C1-N2-C3-C4 64°; C6-C7-S9-C10 -87°; C7-S9-C10-O11 -67°; S9-C10-O11-H30 57°; S9-C10-C12-N13 -103°; hydrogen bond O11-H···N17 1.98 Å, 12.84
4: C1-N2-C3-C4 -59°; C6-C7-S9-C10 -86°; C7-S9-C10-O11 -67°; S9-C10-O11-H30 58°; S9-C10-C12-N13 -103°; hydrogen bond O11-H···N17 1.99 Å, 15.28
5: C1-N2-C3-C4 -48°; C6-C7-S9-C10 165°; C7-S9-C10-O11 71°; S9-C10-O11-H30 72°; S9-C10-C12-N13 -87°; hydrogen bond N17-H···O11 2.21 Å, 16.06

CN[C@H]1CCC[C@@](F)(S[C@H](O)c2nnsn2)N1

1: C1-N2-C3-C4 174°; C6-C7-S9-C10 -167°; C7-S9-C10-O11 -70°; S9-C10-O11-H30 -68°; S9-C10-C12-N13 85°; N2 on C3 equatorial; F8 on C7 axial; S9 on C7 equatorial; hydrogen bond N17-H···O11 2.16 Å, 0.00
2: C1-N2-C3-C4 177°; C6-C7-S9-C10 82°; C7-S9-C10-O11 64°; S9-C10-O11-H30 -63°; S9-C10-C12-N13 -67°; N2 on C3 equatorial; F8 on C7 axial; S9 on C7 equatorial; hydrogen bond O11-H···N17 2.05 Å, 0.94
3: C1-N2-C3-C4 -42°; C6-C7-S9-C10 84°; C7-S9-C10-O11 68°; S9-C10-O11-H30 -65°; S9-C10-C12-N13 106°; N2 on C3 equatorial; F8 on C7 axial; S9 on C7 equatorial; hydrogen bond O11-H···N17 2.09 Å, 3.74
4: C1-N2-C3-C4 -47°; C6-C7-S9-C10 70°; C7-S9-C10-O11 -83°; S9-C10-O11-H30 -67°; S9-C10-C12-N13 -92°; N2 on C3 equatorial; F8 on C7 axial; S9 on C7 equatorial, 5.98
5: C1-N2-C3-C4 163°; C6-C7-S9-C10 -170°; C7-S9-C10-O11 -68°; S9-C10-O11-H30 50°; S9-C10-C12-N13 61°; N2 on C3 equatorial; F8 on C7 axial; S9 on C7 equatorial; hydrogen bond O11-H···N17 1.94 Å, 8.97

CN[C@H]1CCC[C@@](F)(S[C@@H](O)c2nnsn2)N1

1: C1-N2-C3-C4 72°; C6-C7-S9-C10 59°; C7-S9-C10-O11 -76°; S9-C10-O11-H30 -44°; S9-C10-C12-N13 -101°; N2 on C3 equatorial; F8 on C7 axial; S9 on C7 equatorial, 0.00
2: C1-N2-C3-C4 -68°; C6-C7-S9-C10 63°; C7-S9-C10-O11 61°; S9-C10-O11-H30 -43°; S9-C10-C12-N13 103°; N2 on C3 equatorial; F8 on C7 axial; S9 on C7 equatorial; hydrogen bond O11-H···N17 1.92 Å, 0.93
3: C1-N2-C3-C4 -66°; C6-C7-S9-C10 -73°; C7-S9-C10-O11 77°; S9-C10-O11-H30 67°; S9-C10-C12-N13 92°; N2 on C3 equatorial; F8 on C7 axial; S9 on C7 equatorial, 1.10
4: C1-N2-C3-C4 64°; C6-C7-S9-C10 176°; C7-S9-C10-O11 -71°; S9-C10-O11-H30 68°; S9-C10-C12-N13 -109°; N2 on C3 equatorial; F8 on C7 axial; S9 on C7 equatorial; hydrogen bond O11-H···N17 2.11 Å, 4.62
5: C1-N2-C3-C4 163°; C6-C7-S9-C10 174°; C7-S9-C10-O11 -71°; S9-C10-O11-H30 -35°; S9-C10-C12-N13 77°; N2 on C3 equatorial; F8 on C7 axial; S9 on C7 equatorial; hydrogen bond N17-H···O11 2.23 Å, 9.67

C[C@H](CC(F)F)OC(=O)Cc1ccncc1

1: C1-C2-C3-C4 -180°; C2-C3-C4-F5 76°; C1-C2-O7-C8 -146°; C2-O7-C8-O9 3°; O7-C8-C10-C11 13°, 0.00
2: C1-C2-C3-C4 89°; C2-C3-C4-F5 -179°; C1-C2-O7-C8 -158°; C2-O7-C8-O9 -4°; O7-C8-C10-C11 -80°, 1.47
3: C1-C2-C3-C4 -60°; C2-C3-C4-F5 75°; C1-C2-O7-C8 -151°; C2-O7-C8-O9 -3°; O7-C8-C10-C11 -78°, 1.99
4: C1-C2-C3-C4 172°; C2-C3-C4-F5 73°; C1-C2-O7-C8 -82°; C2-O7-C8-O9 -1°; O7-C8-C10-C11 -62°, 2.53
5: C1-C2-C3-C4 -63°; C2-C3-C4-F5 74°; C1-C2-O7-C8 -79°; C2-O7-C8-O9 -2°; O7-C8-C10-C11 -25°, 3.06